Geometry and vibrations (calculated, gas phase, Å, at the energy minimum)

**C#CN1C[C@@H]([C@](O)(CO)c2nnon2)C[C@H]1Br, C9H11BrN4O3**

Frequencies (harmonic, cm-1): 29, 45, 57, 71, 84, 91, 129, 133, 180, 187, 269, 276, 298, 303, 317, 335, 358, 377, 432, 447, 473, 508, 538, 562, 581, 622, 665, 673, 682, 718, 733, 777, 882, 896, 931, 939, 944, 1019, 1028, 1046, 1053, 1075, 1100, 1116, 1142, 1157, 1187, 1195, 1227, 1246, 1250, 1270, 1309, 1311, 1333, 1347, 1367, 1375, 1404, 1422, 1440, 1458, 1499, 1505, 1522, 1593, 2203, 3026, 3045, 3070, 3084, 3118, 3128, 3130, 3176, 3470, 3732, 3810
Zero-point energy: 130.9 kcal/mol
Entropy at 298.15 K (vibrations below 60 cm^-1 counted as 60): 549.1 J/(mol K)
Rotational constants (GHz): 0.643, 0.236, 0.214

28
C9H11BrN4O3
C -0.0550 -0.1737 1.2424
H 1.3698 -1.6357 -1.2047
H 0.4553 1.7000 0.8930
H -1.9852 -0.0261 -1.4910
C 1.6462 0.1329 -3.2594
C -1.1506 0.4878 -1.0154
O -3.0792 0.8078 2.8667
H 0.0875 -2.2150 1.9225
C -0.2774 -0.5316 -0.2371
H 1.6275 -1.4753 1.4306
C 1.0374 -0.6163 -1.0289
N -1.8261 1.1157 2.4377
C 2.4910 0.2144 -4.1143
O 0.7545 0.9603 1.4366
H 1.8333 -0.0539 -0.5349
H 3.2312 0.2903 -4.8704
N -2.3394 -0.9866 1.9673
N -3.3464 -0.5142 2.5491
C 0.6838 -1.3051 1.9574
H -1.5594 1.2797 -0.3930
C -1.3926 0.0188 1.9003
N 0.6948 0.0081 -2.3113
O 0.8964 -0.9991 3.3118
C -0.2434 1.0337 -2.1006
H -0.7796 -1.4985 -0.2515
Br 0.6196 2.7522 -1.4301
H 1.3204 -0.1362 3.3437
H -0.7143 1.3656 -3.0164

**C#CN1C[C@@H](C=O)[C@@H](SC)C[C@]2(Sc3cccc(F)c3)C[C@H]12, C17H18FNOS2**

Frequencies (harmonic, cm-1): 10, 29, 38, 45, 49, 75, 90, 105, 108, 128, 160, 175, 206, 228, 238, 244, 248, 273, 284, 297, 322, 344, 375, 379, 416, 428, 439, 444, 466, 477, 515, 522, 543, 590, 610, 656, 676, 693, 695, 704, 743, 777, 798, 803, 828, 849, 887, 895, 901, 918, 929, 952, 963, 978, 987, 993, 1002, 1019, 1037, 1052, 1075, 1084, 1095, 1113, 1130, 1139, 1164, 1173, 1220, 1231, 1252, 1256, 1261, 1289, 1311, 1318, 1329, 1331, 1353, 1358, 1372, 1390, 1405, 1410, 1423, 1453, 1473, 1486, 1489, 1493, 1498, 1511, 1632, 1640, 1764, 2182, 2954, 3037, 3041, 3042, 3063, 3070, 3084, 3128, 3129, 3138, 3144, 3147, 3194, 3208, 3214, 3222, 3231, 3468
Zero-point energy: 196.2 kcal/mol
Entropy at 298.15 K (vibrations below 60 cm^-1 counted as 60): 643.9 J/(mol K)
Rotational constants (GHz): 0.349, 0.186, 0.177

40
C17H18FNOS2
H 2.2596 -0.9064 -0.2072
H 3.7053 1.5414 -0.8777
S 2.4934 0.0538 -2.3473
H -3.4477 2.9941 -1.8276
C -4.1961 1.4308 -0.5734
C 1.3814 -2.7031 1.3525
C 1.5395 -0.4266 -0.8720
S -0.3997 2.0647 1.8893
H 1.6012 0.5782 3.2320
H 3.0974 -4.1605 1.6206
H -0.7821 -2.8920 -0.2387
C 0.9043 0.7950 -0.2030
H -0.4967 -0.6461 2.7089
C -3.2741 2.4027 -0.9405
C -3.9463 0.6881 0.5669
C 3.9555 0.7021 -1.5235
O -1.5258 -0.7660 -2.3345
C -2.8193 0.8737 1.3454
N 0.3500 -1.8673 1.1861
C -2.1244 2.6096 -0.1847
C 0.5412 0.6686 1.2686
H 0.1711 -0.9230 -3.3928
C 0.2773 -0.6562 1.9518
C 1.5267 0.1118 2.2611
C -1.8908 1.8398 0.9538
H 2.4513 -0.2873 1.8664
C 2.3307 -3.4457 1.4588
F -4.8349 -0.2468 0.9381
H 1.0749 -2.3612 -1.6279
C -0.3710 -1.8961 -0.0774
H 4.6302 1.0493 -2.3020
H -1.4006 3.3571 -0.4762
H -2.6755 0.2815 2.2369
C 0.5057 -1.4987 -1.2690
H -5.0894 1.2437 -1.1497
H 1.5830 1.6451 -0.2856
H -1.2081 -1.2064 0.0101
H 0.0062 1.0658 -0.7645
C -0.3492 -1.0279 -2.4261
H 4.4457 -0.0794 -0.9463

**C#CN1C[C@@H](CCO)CC[C@@H]1NC(=O)[C@@H]1CCC[C@H](C#N)C1, C17H25N3O2**

Frequencies (harmonic, cm-1): 5, 20, 30, 45, 67, 74, 93, 98, 115, 118, 125, 150, 165, 178, 214, 225, 253, 260, 278, 295, 321, 347, 354, 374, 387, 412, 424, 442, 445, 482, 498, 505, 524, 539, 560, 570, 582, 637, 671, 744, 765, 783, 799, 814, 858, 874, 891, 897, 914, 938, 941, 956, 964, 986, 1014, 1032, 1047, 1062, 1066, 1080, 1091, 1099, 1109, 1117, 1131, 1137, 1144, 1152, 1172, 1182, 1210, 1216, 1233, 1241, 1265, 1278, 1289, 1290, 1312, 1317, 1333, 1334, 1336, 1348, 1356, 1360, 1368, 1371, 1378, 1386, 1390, 1398, 1401, 1411, 1415, 1420, 1437, 1491, 1491, 1494, 1496, 1497, 1501, 1511, 1518, 1523, 1529, 1734, 2188, 2290, 2981, 3002, 3013, 3017, 3022, 3028, 3032, 3033, 3042, 3044, 3049, 3049, 3054, 3065, 3085, 3092, 3093, 3098, 3102, 3102, 3116, 3120, 3472, 3643, 3844
Zero-point energy: 254.7 kcal/mol
Entropy at 298.15 K (vibrations below 60 cm^-1 counted as 60): 658.8 J/(mol K)
Rotational constants (GHz): 0.590, 0.104, 0.093

47
C17H25N3O2
H -0.6650 3.3021 -2.0090
N 5.2319 4.4403 0.3623
H 2.6727 2.0494 0.3926
C -0.8942 -4.5543 1.5925
H 0.3043 2.7441 0.1938
C 2.2297 5.0612 -1.2770
H 2.1357 4.4418 0.7776
H 0.4453 -1.4380 1.7807
H 0.4399 5.5078 -2.3846
H 0.1788 -2.9432 -0.8571
H -0.6757 0.8185 0.4871
C -2.0978 -2.5974 0.5826
H -3.0871 -2.6442 1.0312
H 2.4561 6.0986 -1.0320
H -1.3933 -6.9030 2.6430
C 0.7421 4.8774 -1.5483
H -0.1184 -4.8374 2.3100
C -0.6593 -0.9803 -0.6133
H -1.3177 -2.6983 2.5718
O 1.0985 0.5570 -2.0995
O -2.0459 -6.6723 1.9796
C 4.1015 4.3157 0.1513
H 1.3495 -1.6694 -0.5804
H 2.9173 2.3657 -1.3212
C 0.3243 -2.3645 1.2172
H -2.1049 -3.2628 -0.2904
N -1.8799 -1.2102 0.1639
C -2.9676 -0.5505 -0.2889
C 2.3580 2.6815 -0.4390
C -1.0159 -3.0330 1.5762
H 2.8060 4.8040 -2.1687
C 0.3772 -2.0451 -0.2684
H 1.1515 -3.0163 1.4991
H -2.5408 -4.8964 2.9370
H -0.5671 -4.9125 0.6123
C 0.6023 1.0581 -1.1023
C 2.6736 4.1485 -0.1292
C 0.4076 3.4214 -1.8476
H 0.9093 3.1004 -2.7628
C -3.9267 0.0696 -0.6794
N -0.2046 0.3560 -0.2702
H -4.7766 0.6076 -1.0152
C 0.8653 2.5004 -0.7149
H 0.1723 5.2140 -0.6769
C -2.1850 -5.2613 1.9670
H -0.8620 -0.9925 -1.6875
H -2.9652 -5.0582 1.2353

**C#CN1C[C@@H](CCO)CC[C@H]1NC(=O)[C@H]1CCC[C@@H](C#N)C1, C17H25N3O2**

Frequencies (harmonic, cm-1): 12, 24, 42, 58, 61, 83, 85, 116, 121, 146, 161, 173, 198, 223, 249, 253, 261, 283, 307, 335, 346, 364, 381, 396, 430, 434, 458, 487, 493, 502, 508, 522, 540, 546, 570, 604, 668, 674, 717, 724, 734, 760, 794, 800, 854, 864, 890, 892, 895, 911, 938, 960, 962, 984, 1008, 1042, 1046, 1059, 1065, 1070, 1091, 1102, 1111, 1117, 1119, 1140, 1151, 1164, 1179, 1193, 1212, 1229, 1241, 1261, 1266, 1272, 1281, 1287, 1303, 1313, 1326, 1334, 1342, 1358, 1366, 1374, 1381, 1385, 1386, 1389, 1395, 1400, 1406, 1412, 1417, 1426, 1472, 1482, 1490, 1490, 1492, 1496, 1498, 1506, 1510, 1536, 1546, 1759, 2192, 2289, 2991, 2992, 3010, 3016, 3022, 3026, 3028, 3035, 3039, 3044, 3046, 3059, 3059, 3067, 3079, 3080, 3085, 3089, 3099, 3106, 3108, 3110, 3469, 3596, 3613
Zero-point energy: 255.7 kcal/mol
Entropy at 298.15 K (vibrations below 60 cm^-1 counted as 60): 637.2 J/(mol K)
Rotational constants (GHz): 0.670, 0.122, 0.118

47
C17H25N3O2
N 0.5834 -0.1411 -0.2945
C -1.1167 -5.3787 -2.8730
H 0.0215 -2.5740 -0.0908
H 2.8739 1.9980 2.8200
C 1.8061 3.8265 2.4270
H 0.4613 1.7101 2.2359
H 0.6527 -0.5715 0.6130
C -2.4885 1.5706 0.0474
C -2.0443 -2.0371 -0.3445
H 1.8727 4.8540 0.5887
C 2.7247 2.9523 0.1644
C 2.3510 1.4722 0.1130
H -1.1515 -2.6681 -2.8995
C -0.5741 -3.1094 -2.0864
H -2.0538 -1.3795 0.5259
N -1.0979 -6.0823 -3.7911
H -2.9843 -5.3231 -0.9281
H 2.8140 3.3177 -0.8620
H 2.4320 1.0114 1.0982
H -2.0524 -3.8419 0.8267
H 2.1349 2.7371 4.2263
C 1.6915 3.8188 0.8910
H -0.5426 -4.9305 -0.9376
H 0.9395 4.3519 2.8372
H 0.8352 1.5192 -1.4461
H -2.6558 -1.5577 -1.1138
C 0.9364 1.2432 -0.3925
H 0.2253 3.8293 -0.6884
C -0.6154 -2.1704 -0.8863
H 3.0298 0.9378 -0.5514
N 0.0009 2.0568 0.4278
O 0.8504 1.6516 3.1226
H 3.7071 3.0692 0.6246
H -3.2216 -3.9454 -1.9936
O -0.3156 -0.3090 -2.3720
H 2.6836 4.4292 2.6787
H 0.4485 -3.2243 -2.4462
C 1.9715 2.5110 3.1728
C -2.6256 -3.4014 0.0052
C -1.3131 1.7892 0.2000
C -0.1084 -0.7957 -1.2779
C 0.3019 3.4996 0.3550
C -2.5929 -4.3413 -1.1927
H -3.6501 -3.2903 0.3604
H -0.4650 4.0177 0.9278
H -3.5204 1.3757 -0.1020
C -1.1599 -4.4770 -1.7192